Tautomeric equilibria, calculated (gas phase, 298.15 K, ±0.018 eV):

| tautomer A | tautomer B | ΔH (A to B) (eV) | ΔG (A to B) (eV) |
| --- | --- | --- | --- |
| O=CCC=CC[N+](=O)[O-] | O=CCC=CC=[N+]([O-])O | 0.273 | 0.282 |
| O=CCC=CC[N+](=O)[O-] | [O-][N+](O)=CC=CC=CO | 0.387 | 0.423 |
| O=CCC=CC[N+](=O)[O-] | O=[N+]([O-])CC=CC=CO | 0.139 | 0.156 |
| O=[N+]([O-])CC=CCBr | [O-][N+](O)=CC=CCBr | 0.253 | 0.263 |
| O=[N+]([O-])CC=CCC1CC1 | [O-][N+](O)=CC=CCC1CC1 | 0.275 | 0.277 |
| O=[N+]([O-])CC=CCCO | [O-][N+](O)=CC=CCCO | 0.325 | 0.274 |
| O=[N+]([O-])CC=CCCc1ccccc1 | [O-][N+](O)=CC=CCCc1ccccc1 | 0.329 | 0.324 |
| O=[N+]([O-])CC=CCCl | [O-][N+](O)=CC=CCCl | 0.257 | 0.267 |